**Computed conformers of COC(=O)[C@H]1C[C@]1(C)N (isolated molecules, atoms numbered as in the SMILES, hydrogens last, from a machine-learned potential, ±0.1 kcal/mol)**

conformer	shape	energy above the lowest (kcal/mol)
1	C1-O2-C3-O4 1°; O2-C3-C5-C6 161°; C6-C7-N9-H19 -157°	0.00
2	C1-O2-C3-O4 1°; O2-C3-C5-C6 163°; C6-C7-N9-H19 -150°	1.01
3	C1-O2-C3-O4 0°; O2-C3-C5-C6 163°; C6-C7-N9-H19 86°	1.79
4	C1-O2-C3-O4 2°; O2-C3-C5-C6 -11°; C6-C7-N9-H19 87°	1.81
5	C1-O2-C3-O4 2°; O2-C3-C5-C6 -11°; C6-C7-N9-H19 -149°	2.69